## Calculated enthalpies of isomers (isolated molecules, 298.15 K, from a machine-learned potential, ±0.3 kcal/mol)

### C11H13NO

isomer: relative enthalpy (kcal/mol)
- C/C=C\[C@@H](C=O)c1ccc(N)cc1: 1.2
- C/C=C/[C@@H](C=O)c1ccc(N)cc1: 0.0

### C10H14ClFN2O2Si

- C[Si](C)(C)c1c(Cl)cc(/C(N)=N\O)c(F)c1O: 5.1
- C[Si](C)(C)c1c(Cl)cc(/C(N)=N/O)c(F)c1O: 0.0

### C12H12O4

- O=C(O)CC(=O)/C=C\[C@@H](O)c1ccccc1: 1.9
- O=C(O)CC(=O)/C=C/[C@@H](O)c1ccccc1: 0.0